**Reaction thermochemistry, calculated (gas phase, 298.15 K, from a machine-learned potential, ±3 kJ/mol)**

reaction	type	reaction enthalpy (kJ/mol)	ΔG (kJ/mol)
COP(=O)(OC)c1ccc(C(F)(F)F)c(Cl)c1 + Cl = COP(=O)(OC)c1ccc(C(F)(F)F)cc1 + ClCl	reverse of the chlorination of the aromatic ring	108	104
CO + COP(=O)(O)c1ccc(C(F)(F)F)cc1 = COP(=O)(OC)c1ccc(C(F)(F)F)cc1 + O	reverse of the hydrolysis of the phosphate	-14	-9
COP(=O)(OC)c1ccc(N(C)CCl)cc1 + Cl = COP(=O)(OC)c1ccc(N(C)C)cc1 + ClCl	reverse of the chlorination of a saturated carbon	136	132
COP(=O)(OC)c1ccc(N(C)C)cc1Cl + Cl = COP(=O)(OC)c1ccc(N(C)C)cc1 + ClCl	reverse of the chlorination of the aromatic ring	117	114
COP(=O)(OC)c1ccc(S(=O)(=O)CCl)cc1 + Cl = COP(=O)(OC)c1ccc(S(C)(=O)=O)cc1 + ClCl	reverse of the chlorination of a saturated carbon	96	93
COP(=O)(OC)c1ccc(S(C)(=O)=O)cc1Cl + Cl = COP(=O)(OC)c1ccc(S(C)(=O)=O)cc1 + ClCl	reverse of the chlorination of the aromatic ring	110	107
COc1ccc(C(=O)O)cc1 + N = COc1ccc(C(N)=O)cc1 + O	reverse of the hydrolysis of the C(=O)-N bond	3	2
COc1ccc(C(N)=O)c([N+](=O)[O-])c1 + O = COc1ccc(C(N)=O)cc1 + O[N+](=O)[O-]	reverse of the nitration of the aromatic ring with nitric acid	102	95
COc1ccc(C)cc1Cl + Cl = COc1ccc(C)cc1 + ClCl	reverse of the chlorination of the aromatic ring	117	115
COc1ccc(C)c(Cl)c1 + Cl = COc1ccc(C)cc1 + ClCl	reverse of the chlorination of the aromatic ring	128	123
COc1ccc(CC(=O)O)cc1[N+](=O)[O-] + O = COc1ccc(CC(=O)O)cc1 + O[N+](=O)[O-]	reverse of the nitration of the aromatic ring with nitric acid	103	97
CCc1ccc(OC)cc1 + O=CO = COc1ccc(CC(=O)O)cc1 + C	reverse of the exchange of groups with methane	-36	-28
COc1ccc(CC(C)(O)O)cc1 = COc1ccc(CC(C)=O)cc1 + O	reverse of the hydration of the carbonyl group	29	-23
CC(=O)Cc1ccc(OCCl)cc1 + Cl = COc1ccc(CC(C)=O)cc1 + ClCl	reverse of the chlorination of a saturated carbon	126	123
COc1ccc(CF)c(Cl)c1 + Cl = COc1ccc(CF)cc1 + ClCl	reverse of the chlorination of the aromatic ring	126	123
CF + COc1ccc(C)cc1 = COc1ccc(CF)cc1 + C	reverse of the exchange of groups with methane	-17	-10
COc1ccc(NC(C)=O)c([N+](=O)[O-])c1 + O = COc1ccc(NC(C)=O)cc1 + O[N+](=O)[O-]	reverse of the nitration of the aromatic ring with nitric acid	130	122
COc1ccc(NC(C)=O)cc1[N+](=O)[O-] + O = COc1ccc(NC(C)=O)cc1 + O[N+](=O)[O-]	reverse of the nitration of the aromatic ring with nitric acid	104	98
COc1ccc(OP(=O)(O)O)cc1Cl + Cl = COc1ccc(OP(=O)(O)O)cc1 + ClCl	reverse of the chlorination of the aromatic ring	114	111
COc1ccc(OP(=O)(O)O)cc1[N+](=O)[O-] + O = COc1ccc(OP(=O)(O)O)cc1 + O[N+](=O)[O-]	reverse of the nitration of the aromatic ring with nitric acid	98	92
COc1ccc(P(=O)(O)O)cc1Cl + Cl = COc1ccc(P(=O)(O)O)cc1 + ClCl	reverse of the chlorination of the aromatic ring	113	111
COc1ccc(P(=O)(O)O)c([N+](=O)[O-])c1 + O = COc1ccc(P(=O)(O)O)cc1 + O[N+](=O)[O-]	reverse of the nitration of the aromatic ring with nitric acid	117	107
CSc1ccc(OCCl)cc1 + Cl = COc1ccc(SC)cc1 + ClCl	reverse of the chlorination of a saturated carbon	125	122
COc1ccc(SC)c(Cl)c1 + Cl = COc1ccc(SC)cc1 + ClCl	reverse of the chlorination of the aromatic ring	121	117